**Calculated bonds broken and formed (isolated molecules, 298.15 K, bond dissociation enthalpies in kcal/mol, from a machine-learned potential, ±0.5 kcal/mol)**

CNc1ccc(C)cc1 + [H][H] → Cc1ccccc1 + CN
Broken: C-N in CNc1ccc(C)cc1 100.0, H-H in [H][H] 104.1
Formed: C-H in Cc1ccccc1 112.9, N-H in CN 99.5
ΔH = 204.1 - 212.4 = -8.3 kcal/mol